A distorted molecule: calculated positions (Å), displacements from the relaxed shape (Å), forces (eV/Å, ±0.009) and work on the way back, half of force times distance (eV); atoms in the order of the SMILES, hydrogens last

**CC[C@H]([SiH3])c1ccccc1**

atom	x (Å)	y (Å)	z (Å)	dx (Å)	dy (Å)	dz (Å)	Fx (eV/Å)	Fy (eV/Å)	Fz (eV/Å)	work (eV)
C1	-1.80	1.84	-0.18	0.01	-0.08	0.03	0.38	10.42	-0.54	0.42
C2	-1.99	0.60	-0.57	-0.05	0.15	-0.01	0.75	-12.11	0.12	0.93
C3	-0.70	-0.15	-1.03	-0.08	0.02	0.01	4.72	1.89	-2.87	0.18
Si4	-0.81	-1.95	-1.56	0.05	0.00	0.04	-1.13	0.14	-3.11	0.09
C5	0.61	-0.11	-0.11	0.12	-0.01	-0.09	-10.44	-4.32	5.46	0.85
C6	0.22	-0.64	1.28	-0.08	-0.05	0.00	4.17	0.60	-0.97	0.18
C7	1.39	-0.54	2.33	0.06	0.00	0.11	-4.96	3.02	-10.93	0.75
C8	2.42	0.08	1.79	-0.14	0.08	-0.09	4.95	-0.73	5.79	0.64
C9	2.58	0.45	0.48	-0.18	-0.04	-0.11	29.67	5.84	24.41	4.13
C10	1.81	0.38	-0.24	0.08	-0.06	0.10	-22.37	0.82	-30.43	2.44
H11	-1.07	2.14	0.51	0.02	0.07	-0.08	1.09	-0.68	1.32	0.07
H12	-1.52	2.60	-1.02	-0.05	0.10	0.05	-0.23	-1.52	0.52	0.06
H13	-2.68	2.33	0.13	0.08	-0.01	0.01	-1.17	0.33	0.73	0.04
H14	-2.36	-0.16	0.35	-0.05	-0.06	0.04	0.66	2.05	-1.98	0.12
H15	-2.59	0.26	-1.38	0.11	-0.06	-0.04	-1.31	1.02	-0.46	0.09
H16	-0.15	0.53	-2.15	0.14	0.14	-0.23	-1.87	-1.83	2.81	0.58
H17	0.53	-2.56	-2.25	0.12	-0.06	-0.13	-1.61	0.84	0.96	0.18
H18	-2.15	-2.06	-2.72	-0.26	-0.05	-0.06	2.15	0.09	1.63	0.33
H19	-1.29	-2.71	-0.44	0.02	0.06	0.01	0.04	-0.58	0.60	0.01
H20	-0.65	-1.29	1.50	0.00	-0.27	-0.06	0.43	0.91	-0.35	0.11
H21	1.24	-1.06	3.07	0.08	-0.14	-0.14	-0.72	-4.16	7.72	0.28
H22	3.31	0.09	2.65	-0.05	0.05	0.05	-1.61	0.50	-2.83	0.02
H23	3.58	1.10	0.39	-0.14	0.19	0.08	-1.95	-1.74	-0.42	0.05
H24	1.87	0.80	-1.43	-0.02	-0.02	-0.09	0.35	-0.82	2.84	0.12

Sum of the work: 12.68 eV. Energy above the relaxed shape: 11.54 eV